**Reaction thermochemistry (calculated, gas phase, 298.15 K, ±0.9 kcal/mol)**

reaction: type | reaction enthalpy (kcal/mol) | Gibbs energy of reaction (kcal/mol) | log10 K
O=C1CC(C(F)(F)F)CCN1C(F)(F)F + ClCl → O=C1CC(Cl)(C(F)(F)F)CCN1C(F)(F)F + Cl: chlorination of a saturated carbon | -26.8 | -25.6 | 18.8